Computed geometry (gas phase, Å, at the energy minimum):

19
C6H9NO3
O 0.9967 -1.8506 3.7484
N -0.8515 1.4900 -2.2188
H 0.7078 -1.7252 4.6612
H -2.1555 0.6308 -0.9458
C -0.1559 0.0037 -0.3907
H -1.6344 -0.8285 0.8400
C 0.3386 -1.5439 1.5064
C -1.1085 0.7383 -1.2213
C -0.5744 -0.7610 0.6240
O 0.5524 2.3696 -3.8526
H 1.0430 0.7375 -2.7789
H 0.9024 0.0915 -0.6028
H -0.2766 2.8521 -3.9032
C 0.0123 -1.3659 2.9673
H 0.2448 -2.6148 1.3025
H 1.0479 2.2600 -1.8555
C 0.5223 1.6852 -2.6266
O -0.9950 -0.8808 3.4070
H 1.3836 -1.2880 1.3395

Structure: O=C(O)C/C=C/C=N\CO

19
C6H9NO3
C 2.0089 0.2260 0.2477
H 0.5765 -0.9932 1.2644
H -3.7375 1.7907 0.1466
C -0.2160 1.3392 -0.0451
H -2.7269 -0.2720 0.5927
O 2.1931 -3.0138 -0.5250
N -0.9514 0.3125 -0.2378
H -0.1671 -1.1624 -0.8432
C 1.2443 1.2731 -0.0968
H -0.6645 2.3108 0.1464
C 1.5422 -1.0991 0.7704
H 3.0813 0.3405 0.1508
C -2.3820 0.4394 -0.1619
O -2.7802 1.7530 0.1623
O 0.3490 -1.9464 -1.1489
H 2.2704 -1.4985 1.4703
H 1.7360 2.1868 -0.4050
C 1.4067 -2.1221 -0.3556
H -2.7830 0.1355 -1.1322

Structure: O=C(O)C/C=C\C=N\CO

18
C6H5F3N2OS
C 1.4682 1.4940 0.5085
C 0.0579 -0.0381 -0.1166
C -1.4124 -1.7713 -0.9858
F 1.0810 3.4623 1.7221
S 1.1196 -0.0211 -1.4815
H -2.8269 -2.6783 0.3800
N 0.3430 0.7892 0.8452
N -1.0377 -0.8742 -0.0179
H -2.5815 -3.5248 -1.1660
C 1.9831 2.5092 1.4759
C 2.0285 1.2053 -0.6923
C -2.6602 -2.5542 -0.6877
O -0.7749 -1.8865 -2.0134
F 2.3036 1.9580 2.6493
H -1.5637 -0.7865 0.8352
H -3.5134 -2.0288 -1.1148
F 3.0804 3.1059 0.9978
H 2.9055 1.6399 -1.1381

Structure: CC(=O)Nc1nc(C(F)(F)F)cs1

31
C10H19NO
H 0.2668 1.0742 1.9468
H 1.3827 -1.0918 0.1711
H 2.3108 1.3103 0.5766
H -0.0939 -1.1452 3.2839
H -2.3133 -0.8957 3.1813
N -0.4072 -0.8859 2.3604
H 3.1231 -0.3168 -1.1320
H -1.4177 1.4053 0.2765
C 2.5861 0.6053 -1.3941
H -3.4298 0.2171 1.2853
H -2.6914 -1.3157 0.8414
C 0.7940 -0.1744 0.2712
H 0.7898 -0.7455 -3.7367
C -0.3473 -0.1168 -2.0245
C 0.9580 -0.5559 -2.6781
C -1.7190 0.3908 -0.0069
H -0.7531 -1.4577 -0.4137
O 1.9554 0.4487 -2.6453
H -1.6901 0.7244 2.8570
H 1.0527 1.8399 -0.5211
C 0.5629 0.0291 1.7696
C -1.7404 -0.3042 2.4664
C 1.6634 0.9775 -0.2415
H 1.3384 -1.4824 -2.2291
H 3.3239 1.3915 -1.5479
C -2.4719 -0.2869 1.1363
H -1.1793 -0.5987 -2.5442
C -0.5085 -0.3980 -0.5253
H 1.5235 -0.1076 2.2698
H -2.4185 0.5101 -0.8380
H -0.4499 0.9549 -2.2151

Structure: C1CNC[C@@H]2CCOCC[C@@H]2C1

24
C10H9NO4
H 0.5358 -2.4031 2.3299
N -2.2978 0.4406 1.4367
H -3.0375 -0.1777 -0.4144
H 1.8920 -0.6298 -3.7363
C 0.7753 -1.4818 1.8014
C 1.3954 -1.2361 -1.7509
C -4.2895 1.3507 0.6292
C 1.6961 0.4251 -0.0220
C 1.3260 -0.8574 -0.4113
C 2.2149 0.9592 -2.3244
C -0.3140 -0.4785 2.1408
C -3.1346 0.4388 0.4730
H 1.6486 0.7435 1.0090
C 1.8391 -0.3299 -2.6994
O -0.3362 0.1657 3.1424
H 1.7097 -1.0882 2.2034
H -4.3036 1.9320 1.5620
O 0.8757 -1.8252 0.4466
H 2.4250 2.3235 -0.6851
O -5.1513 1.4415 -0.2121
C 2.1398 1.3269 -0.9902
H 1.0991 -2.2390 -2.0223
H 2.5601 1.6647 -3.0656
O -1.2680 -0.4656 1.1596

Structure: O=C/C=N/OC(=O)COc1ccccc1

24
C10H9NO4
O 1.9039 -0.0945 -0.4297
O 0.8038 1.0634 1.6331
O -0.2048 0.3449 -3.6576
H -0.0999 -1.5110 1.4004
H -3.1687 2.0380 -0.1647
C 0.3661 0.1887 -2.6029
H 2.6177 0.6431 2.3642
C -1.2690 1.6116 0.7126
N 2.4381 -0.7373 -1.5717
H 2.0292 -0.9400 -3.5123
C -2.0015 -1.0586 0.5282
H -0.9591 2.6437 0.7901
O 3.0122 -1.6347 0.8278
H -2.2770 -2.1014 0.4583
C 1.7815 0.1012 1.9273
C -0.7597 -0.7231 1.0676
H 1.4379 -0.6353 2.6551
H -0.0497 0.5418 -1.6523
H -3.8287 -0.3476 -0.3422
C -2.8727 -0.0769 0.0805
C -0.3968 0.6171 1.1521
C 2.3223 -0.6675 0.7314
C 1.6754 -0.5279 -2.5757
C -2.5002 1.2623 0.1804

Structure: O=C/C=N\OC(=O)COc1ccccc1